Reaction enthalpies from bond strengths (calculated, gas phase, 298.15 K, bond dissociation enthalpies in kcal/mol, ±0.4 kcal/mol)

O=CCC(=O)[SiH3] + O -> O=CO + CC(=O)[SiH3]; broken C-C in O=CCC(=O)[SiH3] 75.3, O-H in O 118.6; formed C-O in O=CO 109.2, C-H in CC(=O)[SiH3] 94.6; ΔH 193.9 - 203.8 = -9.9 kcal/mol